A distorted molecule, calculated positions (Å) and forces (eV/Å, ±0.009). Atoms in the order of the SMILES, hydrogens last

C[Si](C)(C)C[C@H](O)F

Energy above the relaxed shape: 3.465 eV

atom	x (Å)	y (Å)	z (Å)	Fx (eV/Å)	Fy (eV/Å)	Fz (eV/Å)
C1	1.880	-0.228	-0.844	-0.572	-6.710	-0.109
Si2	0.026	-0.597	-0.388	1.294	2.969	-1.996
C3	-1.188	0.374	-1.581	2.329	-3.179	-0.725
C4	-0.244	-2.342	-0.467	-1.758	-4.363	4.404
C5	-0.200	0.083	1.308	-2.803	-3.654	0.519
C6	-0.354	1.429	1.578	-6.358	6.856	-5.333
O7	0.630	2.170	1.130	4.053	3.882	-3.311
F8	-0.599	1.972	2.729	-0.938	-0.741	5.705
H9	2.227	-0.594	-1.834	-0.581	0.389	0.324
H10	2.583	-0.802	-0.145	-1.060	1.050	-0.523
H11	1.972	0.737	-0.769	1.035	5.358	0.485
H12	-2.225	0.140	-1.367	-0.072	0.369	-0.337
H13	-0.803	0.026	-2.605	-1.175	-0.024	1.144
H14	-0.869	1.362	-1.623	-0.171	2.106	0.484
H15	0.414	-2.929	0.354	-1.075	1.566	-1.464
H16	-0.001	-2.925	-1.317	-0.063	-0.065	-1.227
H17	-1.336	-2.704	-0.051	2.343	1.018	-1.330
H18	0.568	-0.144	1.952	1.940	-1.838	1.593
H19	-1.190	-0.399	1.611	1.361	0.211	0.234
H20	-1.364	1.958	1.015	1.660	-2.233	0.449
H21	0.353	3.134	0.896	0.612	-2.967	1.013